# Electron affinities of radicals (computed, isolated molecules, 298.15 K, from a machine-learned potential, ±2 kJ/mol)

{"radical": "[CH2]S(=O)CC=[N+]=[N-]", "anion": "[CH2-]S(=O)CC=[N+]=[N-]", "electron_affinity_kj_per_mol": 192}
{"radical": "CS(=O)[CH]C=[N+]=[N-]", "anion": "CS(=O)[CH-]C=[N+]=[N-]", "electron_affinity_kj_per_mol": 140}
{"radical": "C=CC(OC(=O)[CH]C1CCC1)[N+](=O)[O-]", "anion": "C=CC(OC(=O)[CH-]C1CCC1)[N+](=O)[O-]", "electron_affinity_kj_per_mol": 227}
{"radical": "[NH]Cc1c[nH]c(F)n1", "anion": "[NH-]Cc1c[nH]c(F)n1", "electron_affinity_kj_per_mol": 74}
{"radical": "NCC1=C[N]C(F)=N1", "anion": "NCc1c[n-]c(F)n1", "electron_affinity_kj_per_mol": 271}
{"radical": "[NH]C(=O)CC(=O)C(O)C=O", "anion": "[NH-]C(=O)CC(=O)C(O)C=O", "electron_affinity_kj_per_mol": 363}
{"radical": "NC(=O)[CH]C(=O)C(O)C=O", "anion": "NC(=O)[CH-]C(=O)C(O)C=O", "electron_affinity_kj_per_mol": 306}
{"radical": "NC(=O)CC(=O)[C](O)C=O", "anion": "NC(=O)CC(=O)[C-](O)C=O", "electron_affinity_kj_per_mol": 280}
{"radical": "NC(=O)CC(=O)C([O])C=O", "anion": "NC(=O)CC(=O)C([O-])C=O", "electron_affinity_kj_per_mol": 350}
{"radical": "[CH2]S(=O)(=O)N1C=CCC1", "anion": "[CH2-]S(=O)(=O)N1C=CCC1", "electron_affinity_kj_per_mol": 228}
{"radical": "[CH2]C(=O)CCC(=O)CF", "anion": "[CH2-]C(=O)CCC(=O)CF", "electron_affinity_kj_per_mol": 220}
{"radical": "CC(=O)[CH]CC(=O)CF", "anion": "CC(=O)[CH-]CC(=O)CF", "electron_affinity_kj_per_mol": 229}
{"radical": "CC(=O)C[CH]C(=O)CF", "anion": "CC(=O)C[CH-]C(=O)CF", "electron_affinity_kj_per_mol": 238}
{"radical": "CC(=O)CCC(=O)[CH]F", "anion": "CC(=O)CCC(=O)[CH-]F", "electron_affinity_kj_per_mol": 191}
{"radical": "C=C(OCN[NH])c1nc(C(=O)NCCO)nn1C=Nc1nnno1", "anion": "C=C(OCN[NH-])c1nc(C(=O)NCCO)nn1C=Nc1nnno1", "electron_affinity_kj_per_mol": 208}
{"radical": "C=C(OCNN)c1nc(C(=O)[N]CCO)nn1C=Nc1nnno1", "anion": "C=C(OCNN)c1nc(C(=O)[N-]CCO)nn1C=Nc1nnno1", "electron_affinity_kj_per_mol": 358}
{"radical": "CSN1CC[C](C(N)=O)CC1=O", "anion": "CSN1CC[C-](C(N)=O)CC1=O", "electron_affinity_kj_per_mol": 176}
{"radical": "CSN1CCC(C([NH])=O)CC1=O", "anion": "CSN1CCC(C([NH-])=O)CC1=O", "electron_affinity_kj_per_mol": 325}
{"radical": "CSN1CCC(C(N)=O)[CH]C1=O", "anion": "CSN1CCC(C(N)=O)[CH-]C1=O", "electron_affinity_kj_per_mol": 209}
{"radical": "[CH2]C(=O)C1CCCC2CCOC2N1", "anion": "[CH2-]C(=O)C1CCCC2CCOC2N1", "electron_affinity_kj_per_mol": 203}
{"radical": "CC(=O)C1CCCC2CCOC2[N]1", "anion": "CC(=O)C1CCCC2CCOC2[N-]1", "electron_affinity_kj_per_mol": 153}